Calculated positions (Å), relaxed molecules. Atoms in the order of the SMILES, hydrogens last

atom x y z
O1 1.227 2.568 -0.351
N2 1.061 1.545 0.151
O3 -0.366 1.119 -0.008
C4 -0.488 -0.157 0.491
N5 -0.128 -1.197 -0.553
O6 0.563 -0.852 -1.489
O7 -0.541 -2.321 -0.325
H8 -1.519 -0.351 0.761
H9 0.189 -0.354 1.321

Bonds of each atom but hydrogen, with their lengths:
O1: N2 1.152
N2: O1 1.152, O3 1.498
O3: N2 1.498, C4 1.376
C4: O3 1.376, N5 1.517, H8 1.083, H9 1.089
N5: C4 1.517, O6 1.214, O7 1.219
O6: N5 1.214
O7: N5 1.219

Double bonds: O1=N2, N5=O6

SMILES: O=NOC[N+](=O)[O-]

atom x y z
N1 2.105 0.847 -3.952
C2 1.915 0.472 -2.654
O3 2.566 -0.416 -2.137
C4 0.875 1.250 -1.934
C5 0.601 0.976 -0.655
C6 -0.397 1.688 0.148
C7 -0.141 1.875 1.628
C8 -1.205 0.927 1.189
C9 -1.047 -0.544 1.346
C10 -1.547 -1.421 0.384
C11 -1.404 -2.788 0.572
N12 -0.807 -3.335 1.636
C13 -0.331 -2.491 2.552
C14 -0.424 -1.106 2.454
H15 1.477 1.478 -4.409
H16 2.726 0.292 -4.511
H17 0.354 2.042 -2.461
H18 1.160 0.173 -0.187
H19 -0.920 2.488 -0.356
H20 0.777 1.449 2.009
H21 -0.432 2.814 2.074
H22 -2.225 1.275 1.289
H23 -2.030 -1.041 -0.506
H24 -1.779 -3.482 -0.169
H25 0.151 -2.942 3.411
H26 -0.016 -0.479 3.235

Bonds of each atom but hydrogen, with their lengths:
N1: C2 1.364, H15 1.001, H16 1.003
C2: N1 1.364, O3 1.216, C4 1.485
O3: C2 1.216
C4: C2 1.485, C5 1.336, H17 1.085
C5: C4 1.336, C6 1.466, H18 1.085
C6: C5 1.466, C7 1.514, C8 1.522, H19 1.081
C7: C6 1.514, C8 1.491, H20 1.081, H21 1.079
C8: C6 1.522, C7 1.491, C9 1.488, H22 1.082
C9: C8 1.488, C10 1.394, C14 1.390
C10: C9 1.394, C11 1.387, H23 1.082
C11: C10 1.387, N12 1.337, H24 1.082
N12: C11 1.337, C13 1.333
C13: N12 1.333, C14 1.392, H25 1.083
C14: C9 1.390, C13 1.392, H26 1.081

Double bonds: C2=O3, C4=C5
Aromatic bonds: C9:C10, C9:C14, C10:C11, C11:N12, N12:C13, C13:C14

SMILES: NC(=O)/C=C/[C@@H]1C[C@@H]1c1ccncc1

atom x y z
C1 1.200 -2.133 0.491
O2 1.481 -0.730 0.326
P3 0.672 0.300 1.208
O4 0.493 -0.082 2.598
O5 1.456 1.632 0.914
C6 2.745 1.800 1.522
O7 -0.691 0.559 0.466
C8 -0.712 0.916 -0.921
C9 -2.107 0.656 -1.426
C10 -2.424 -0.815 -1.461
O11 -1.613 -1.704 -1.478
O12 -3.750 -1.036 -1.504
H13 0.264 -2.378 -0.004
H14 1.150 -2.377 1.549
H15 2.020 -2.663 0.019
H16 3.457 1.108 1.076
H17 3.048 2.822 1.325
H18 2.675 1.628 2.593
H19 0.014 0.313 -1.465
H20 -0.455 1.970 -1.018
H21 -2.846 1.168 -0.812
H22 -2.211 1.036 -2.444
H23 -3.868 -1.993 -1.549

Bonds of each atom but hydrogen, with their lengths:
C1: O2 1.440, H13 1.087, H14 1.087, H15 1.084
O2: C1 1.440, P3 1.579
P3: O2 1.579, O4 1.453, O5 1.573, O7 1.573
O4: P3 1.453
O5: P3 1.573, C6 1.435
C6: O5 1.435, H16 1.088, H17 1.084, H18 1.087
O7: P3 1.573, C8 1.432
C8: O7 1.432, C9 1.506, H19 1.089, H20 1.089
C9: C8 1.506, C10 1.505, H21 1.089, H22 1.092
C10: C9 1.505, O11 1.203, O12 1.345
O11: C10 1.203
O12: C10 1.345, H23 0.965

Double bonds: P3=O4, C10=O11

SMILES: COP(=O)(OC)OCCC(=O)O

atom x y z
C1 1.034 0.804 1.670
C2 -0.200 1.037 0.802
C3 0.207 1.738 -0.491
C4 -1.186 1.921 1.564
C5 -0.930 -0.287 0.488
C6 -0.135 -1.306 -0.265
O7 0.698 -2.002 0.542
C8 -0.265 -1.486 -1.590
C9 0.496 -2.429 -2.443
F10 1.484 -1.787 -3.134
F11 1.133 -3.397 -1.700
H12 1.786 0.215 1.148
H13 0.773 0.275 2.587
H14 1.479 1.762 1.942
H15 0.921 1.144 -1.061
H16 -0.662 1.923 -1.127
H17 0.668 2.700 -0.266
H18 -2.082 2.112 0.970
H19 -1.490 1.449 2.499
H20 -0.728 2.882 1.804
H21 -1.826 -0.053 -0.089
H22 -1.249 -0.743 1.428
H23 1.165 -2.662 0.019
H24 -0.973 -0.866 -2.117
H25 -0.117 -2.947 -3.177

Bonds of each atom but hydrogen, with their lengths:
C1: C2 1.527, H12 1.089, H13 1.090, H14 1.091
C2: C1 1.527, C3 1.526, C4 1.528, C5 1.544
C3: C2 1.526, H15 1.090, H16 1.093, H17 1.090
C4: C2 1.528, H18 1.092, H19 1.091, H20 1.091
C5: C2 1.544, C6 1.496, H21 1.091, H22 1.092
C6: C5 1.496, O7 1.353, C8 1.343
O7: C6 1.353, H23 0.963
C8: C6 1.343, C9 1.482, H24 1.079
C9: C8 1.482, F10 1.366, F11 1.377, H25 1.088
F10: C9 1.366
F11: C9 1.377

Double bond: C6=C8

SMILES: CC(C)(C)C/C(O)=C/C(F)F